Vibrations of C=CCOC/C=C/NC(C)=O, C8H13NO2, calculated (gas phase, harmonic):

Frequencies (harmonic, cm-1): 26, 32, 41, 65, 98, 117, 125, 193, 260, 307, 330, 354, 404, 444, 491, 506, 560, 615, 643, 663, 831, 917, 942, 956, 960, 962, 996, 1001, 1016, 1030, 1058, 1098, 1146, 1184, 1214, 1251, 1283, 1307, 1313, 1314, 1344, 1379, 1400, 1407, 1461, 1476, 1496, 1500, 1501, 1537, 1691, 1725, 1768, 3024, 3029, 3056, 3095, 3101, 3132, 3139, 3150, 3160, 3165, 3209, 3234, 3647
Zero-point energy: 531.6 kJ/mol
Entropy at 298.15 K (vibrations below 60 cm^-1 counted as 60): 475.1 J/(mol K)
Rotational constants (GHz): 1.893, 0.502, 0.426